**Computed enthalpies of homolysis (isolated molecules, 298.15 K, from a machine-learned potential, ±0.5 kcal/mol)**

O=CNc1cnns1

bond: radicals formed; enthalpy of homolysis (kcal/mol)
- C-H: O=CNc1[c]nns1 + hydrogen atom, [H]; 116.5
- C-N: [NH]C=O + [c]1cnns1; 115.1
- C-H: O=[C]Nc1cnns1 + hydrogen atom, [H]; 96.7
- N-H: O=C[N]c1cnns1 + hydrogen atom, [H]; 94.6
- C-N: formyl radical, [CH]=O + [NH]c1cnns1; 82.7

CSCC(C)CO

- O-H: CSCC(C)C[O] + hydrogen atom, [H]; 105.7
- C-H: [CH2]C(CO)CSC + hydrogen atom, [H]; 101.8
- C-H: CSC[C](C)CO + hydrogen atom, [H]; 97.0
- C-H: CSCC(C)[CH]O + hydrogen atom, [H]; 96.3
- C-O: [CH2]C(C)CSC + hydroxyl radical, [OH]; 95.9
- C-H: [CH2]SCC(C)CO + hydrogen atom, [H]; 94.8
- C-H: CS[CH]C(C)CO + hydrogen atom, [H]; 92.7
- C-C: CSC[CH]CO + methyl radical, [CH3]; 87.7
- C-C: C[CH]CSC + [CH2]O; 85.3
- C-C: [CH2]SC + C[CH]CO; 82.2
- C-S: C[S] + [CH2]C(C)CO; 74.3
- C-S: methyl radical, [CH3] + CC(CO)C[S]; 73.9

Brc1ccccc1C1CC1

- C-H: Brc1[c]cccc1C1CC1 + hydrogen atom, [H]; 113.7
- C-C: Brc1[c]cccc1 + [CH]1CC1; 113.6
- C-H: Brc1cc[c]cc1C1CC1 + hydrogen atom, [H]; 113.1
- C-H: Brc1c[c]ccc1C1CC1 + hydrogen atom, [H]; 113.0
- C-H: Brc1ccc[c]c1C1CC1 + hydrogen atom, [H]; 112.0
- C-H: Brc1ccccc1C1[CH]C1 + hydrogen atom, [H]; 108.5
- C-H: Brc1ccccc1[C]1CC1 + hydrogen atom, [H]; 97.4
- C-Br: bromine atom, [Br] + [c]1ccccc1C1CC1; 81.2

SCBr

- C-H: S[CH]Br + hydrogen atom, [H]; 93.8
- S-H: [S]CBr + hydrogen atom, [H]; 87.4
- C-S: sulfanyl radical, [SH] + [CH2]Br; 72.3
- C-Br: [CH2]S + bromine atom, [Br]; 62.3

COc1ccc(-c2ccnc(O)c2)cc1

- C-C: COc1cc[c]cc1 + Oc1c[c]ccn1; 119.4
- C-O: COc1ccc(-c2c[c]ncc2)cc1 + hydroxyl radical, [OH]; 115.1
- C-H: COc1ccc(-c2[c]c(O)ncc2)cc1 + hydrogen atom, [H]; 114.6
- C-H: COc1ccc(-c2[c]cnc(O)c2)cc1 + hydrogen atom, [H]; 114.4
- C-H: COc1[c]cc(-c2ccnc(O)c2)cc1 + hydrogen atom, [H]; 112.7
- C-H: COc1c[c]c(-c2ccnc(O)c2)cc1 + hydrogen atom, [H]; 112.3
- C-H: COc1ccc(-c2c[c]nc(O)c2)cc1 + hydrogen atom, [H]; 108.6
- C-O: methoxy radical, C[O] + Oc1cc(-c2cc[c]cc2)ccn1; 102.3
- C-H: [CH2]Oc1ccc(-c2ccnc(O)c2)cc1 + hydrogen atom, [H]; 97.8
- O-H: COc1ccc(-c2ccnc([O])c2)cc1 + hydrogen atom, [H]; 97.0
- C-O: methyl radical, [CH3] + [O]c1ccc(-c2ccnc(O)c2)cc1; 64.4